**Calculated geometry and vibrations (isolated molecules, Å, at the energy minimum)**

**C[Si](C)(C)/C=C/C=C\Oc1ccccc1, C13H18OSi**

Vibrational wavenumbers, cm⁻¹: 17, 25, 33, 59, 86, 136, 138, 151, 166, 171, 173, 194, 200, 212, 263, 286, 296, 357, 419, 429, 477, 506, 553, 618, 622, 676, 678, 701, 703, 704, 747, 755, 768, 784, 793, 839, 849, 862, 864, 865, 892, 912, 941, 982, 1000, 1016, 1026, 1035, 1049, 1099, 1139, 1171, 1187, 1232, 1266, 1286, 1286, 1289, 1295, 1324, 1328, 1353, 1420, 1458, 1460, 1462, 1470, 1471, 1478, 1492, 1530, 1621, 1640, 1649, 1697, 3026, 3027, 3028, 3093, 3106, 3108, 3110, 3113, 3114, 3114, 3158, 3175, 3185, 3193, 3196, 3204, 3210, 3214
Zero-point energy: 715 kJ/mol
Entropy at 298.15 K (vibrations below 60 cm^-1 counted as 60): 562.3 J/(mol K)
Rotational constants (GHz): 1.369, 0.167, 0.162

33
C[Si](C)(C)/C=C/C=C\Oc1ccccc1 C13H18OSi
H 2.693 -1.006 -5.455
H -3.198 0.919 4.073
H -2.821 -1.046 0.303
C 1.984 0.934 -0.213
Si -2.116 -0.819 2.674
H -1.012 -2.745 3.783
H -4.393 -0.215 3.447
H 2.530 3.163 -4.494
H -0.166 0.792 3.146
H 2.922 1.363 -6.147
C -0.573 0.168 2.351
C 1.296 0.947 0.935
C 0.095 0.171 1.181
H -3.500 -2.331 1.299
H 2.875 1.526 -0.376
H 1.903 2.608 -2.172
C 2.661 1.118 -5.128
H -1.815 -2.411 0.792
H -1.476 -1.521 4.964
H 2.100 -1.559 -3.105
C 2.530 -0.213 -4.738
O 1.635 0.103 -1.240
H -2.696 -2.602 4.295
C -3.487 0.339 3.194
C 2.445 2.127 -4.199
C 2.103 1.821 -2.885
C 2.199 -0.533 -3.430
H -3.733 1.042 2.397
H -0.259 -0.432 0.352
C 1.993 0.488 -2.508
C -2.604 -1.734 1.121
H 1.677 1.575 1.730
C -1.794 -2.036 4.056

**C[Si](C)(C)/C=C\C=C\Oc1ccccc1, C13H18OSi**

Vibrational wavenumbers, cm⁻¹: 22, 25, 32, 42, 87, 129, 142, 145, 160, 164, 177, 213, 216, 220, 265, 268, 280, 413, 421, 463, 489, 502, 566, 613, 624, 652, 678, 698, 699, 707, 711, 720, 780, 785, 789, 820, 845, 853, 863, 865, 879, 930, 948, 984, 1004, 1014, 1020, 1042, 1090, 1102, 1140, 1172, 1182, 1234, 1248, 1287, 1289, 1294, 1310, 1316, 1344, 1354, 1405, 1457, 1460, 1460, 1469, 1470, 1477, 1488, 1528, 1604, 1642, 1642, 1688, 3024, 3026, 3027, 3104, 3107, 3109, 3110, 3111, 3113, 3114, 3131, 3186, 3194, 3200, 3203, 3206, 3209, 3214
Zero-point energy: 715 kJ/mol
Entropy at 298.15 K (vibrations below 60 cm^-1 counted as 60): 558.6 J/(mol K)
Rotational constants (GHz): 0.803, 0.324, 0.272

33
C[Si](C)(C)/C=C\C=C\Oc1ccccc1 C13H18OSi
C -1.658 -0.220 1.998
C -2.568 -0.173 1.004
Si -2.219 -0.019 -0.826
H 4.015 0.335 -2.056
O 1.996 -0.154 2.745
H -3.609 -0.235 1.310
H 0.156 -0.060 0.794
C 3.389 -1.030 -0.523
C -1.189 -1.458 -1.436
H -1.991 -0.314 3.029
H -1.660 -2.409 -1.181
H -0.188 -1.458 -1.003
H 3.426 2.351 -0.750
H -1.080 -1.415 -2.521
C 2.518 -0.024 1.467
C -1.326 1.580 -1.210
C 0.637 -0.207 2.826
H 3.650 -1.912 -1.089
C 2.719 1.244 0.942
C 3.262 1.368 -0.332
H 2.672 -2.136 1.192
C -3.868 -0.029 -1.703
H -1.146 1.667 -2.283
C 3.595 0.234 -1.066
H -4.499 0.793 -1.362
H -3.741 0.073 -2.782
H -1.917 2.441 -0.897
C 2.846 -1.165 0.751
H 2.449 2.110 1.529
C -0.224 -0.154 1.801
H 0.319 -0.302 3.855
H -0.361 1.639 -0.705
H -4.405 -0.961 -1.519

**C[Si](C)(C)/C=C/[C@H](C=O)[C@@H]1CO1, C9H16O2Si**

Vibrational wavenumbers, cm⁻¹: 18, 42, 68, 70, 82, 88, 154, 161, 173, 180, 187, 200, 204, 229, 252, 301, 326, 376, 389, 502, 619, 667, 677, 702, 705, 736, 762, 780, 805, 843, 860, 865, 867, 890, 910, 959, 1016, 1029, 1094, 1122, 1151, 1163, 1180, 1221, 1259, 1288, 1288, 1291, 1296, 1323, 1347, 1412, 1442, 1458, 1461, 1462, 1471, 1471, 1479, 1533, 1666, 1774, 2955, 3026, 3027, 3028, 3040, 3089, 3108, 3109, 3110, 3113, 3114, 3115, 3116, 3128, 3147, 3213
Zero-point energy: 603 kJ/mol
Entropy at 298.15 K (vibrations below 60 cm^-1 counted as 60): 536.7 J/(mol K)
Rotational constants (GHz): 1.236, 0.381, 0.326

28
C[Si](C)(C)/C=C/[C@H](C=O)[C@@H]1CO1 C9H16O2Si
H 0.808 -0.518 1.355
H 2.849 2.232 0.137
O 1.404 -1.935 -2.730
H -1.376 -3.203 1.399
H -0.405 2.023 2.898
C -1.248 -2.731 -0.741
H 0.480 2.267 -1.889
H -0.726 3.529 2.041
O -1.349 -4.138 -0.514
H -2.987 -3.251 0.511
H -1.739 2.114 1.749
C 2.154 2.536 0.920
H 2.168 3.625 0.980
H -1.183 2.231 -1.295
C 0.909 -2.654 -1.897
C 0.468 0.046 0.487
C -1.907 -3.242 0.455
H 0.639 -2.583 0.200
C -0.717 2.443 1.940
H -1.868 -2.368 -1.555
C 0.122 -0.660 -0.596
H -0.207 -0.151 -1.497
H -0.190 3.666 -1.053
Si 0.431 1.910 0.565
H 2.527 2.146 1.868
C 0.151 -2.155 -0.681
C -0.172 2.575 -1.071
H 0.963 -3.752 -1.987

**C[Si](C)(C)/C=C\[C@H](C=O)[C@H]1CO1, C9H16O2Si**

Vibrational wavenumbers, cm⁻¹: 33, 39, 62, 65, 95, 124, 136, 150, 157, 169, 181, 205, 220, 228, 257, 276, 372, 433, 454, 530, 607, 665, 679, 688, 702, 709, 730, 777, 785, 848, 864, 866, 874, 882, 896, 964, 1014, 1022, 1081, 1098, 1155, 1164, 1186, 1226, 1268, 1279, 1289, 1290, 1295, 1301, 1395, 1406, 1455, 1459, 1460, 1463, 1469, 1472, 1477, 1537, 1644, 1773, 2933, 3026, 3028, 3029, 3058, 3103, 3106, 3111, 3112, 3112, 3113, 3114, 3117, 3126, 3149, 3210
Zero-point energy: 603 kJ/mol
Entropy at 298.15 K (vibrations below 60 cm^-1 counted as 60): 532.6 J/(mol K)
Rotational constants (GHz): 1.225, 0.481, 0.414

28
C[Si](C)(C)/C=C\[C@H](C=O)[C@H]1CO1 C9H16O2Si
C 0.943 0.644 2.144
Si 1.664 0.294 0.451
C -0.303 -1.605 -0.513
H 3.970 -0.131 -0.345
H -0.559 -2.561 -0.963
C -2.292 -1.376 0.896
C 0.977 -1.301 -0.261
H 1.119 -0.191 2.823
H 0.248 1.786 -0.955
H -3.967 0.779 -2.205
H -2.711 -1.370 -1.933
H -3.012 1.516 -0.820
C -1.490 -0.725 -0.213
H -1.140 0.239 0.165
C -3.075 0.762 -1.595
O -3.421 -1.781 0.769
C 1.308 1.708 -0.714
H 1.838 1.561 -1.656
H 3.975 0.950 1.047
H 1.701 -2.064 -0.539
C -2.337 -0.485 -1.432
H -0.131 0.832 2.118
H 1.418 1.528 2.574
O -1.854 0.532 -2.311
H 1.638 2.657 -0.288
H 3.740 -0.781 1.278
H -1.754 -1.480 1.855
C 3.507 0.060 0.624

**C[Si](C)(C)/C=C\[C@H](C=O)[C@@H]1CO1, C9H16O2Si**

Vibrational wavenumbers, cm⁻¹: 30, 48, 53, 67, 98, 121, 153, 155, 173, 174, 188, 205, 219, 223, 257, 272, 359, 444, 452, 521, 608, 676, 678, 690, 700, 708, 738, 780, 781, 852, 862, 864, 867, 879, 907, 956, 1017, 1030, 1066, 1103, 1156, 1163, 1186, 1222, 1258, 1286, 1290, 1292, 1296, 1298, 1395, 1410, 1456, 1459, 1460, 1462, 1470, 1472, 1478, 1537, 1642, 1778, 2936, 3026, 3026, 3028, 3072, 3102, 3106, 3108, 3111, 3112, 3113, 3114, 3115, 3128, 3156, 3209
Zero-point energy: 604 kJ/mol
Entropy at 298.15 K (vibrations below 60 cm^-1 counted as 60): 530.6 J/(mol K)
Rotational constants (GHz): 1.220, 0.472, 0.407

28
C[Si](C)(C)/C=C\[C@H](C=O)[C@@H]1CO1 C9H16O2Si
H 2.324 -0.804 -0.851
H -1.997 -2.016 0.322
H -0.157 3.200 -1.141
H -0.276 -2.355 2.898
H 0.862 1.771 -3.654
O 0.576 -0.112 3.937
H 1.802 -1.627 1.288
C 1.127 -0.917 0.816
C -0.069 -0.549 1.656
Si 0.434 0.816 -1.411
H -1.915 0.128 -0.899
C 0.322 2.450 -0.510
C 0.437 0.297 2.812
H 0.725 1.329 2.542
C 1.367 1.050 -3.010
H -0.761 0.061 1.072
O -2.188 -1.597 2.402
H -1.258 -0.797 -2.251
H 1.447 0.110 -3.559
C -1.288 0.191 -1.789
H -0.261 2.374 0.409
H 1.315 2.819 -0.247
C -0.795 -1.771 2.147
C -1.788 -2.426 1.303
C 1.408 -0.429 -0.400
H 2.377 1.416 -2.826
H -1.781 0.870 -2.487
H -1.989 -3.481 1.432

**COc1nnn([Si@](C)(CC(=O)O)C[C@H](C)c2nn[nH]n2)n1, C9H16N8O3Si**

Vibrational wavenumbers, cm⁻¹: 21, 33, 36, 40, 57, 78, 89, 90, 99, 113, 125, 155, 174, 180, 184, 210, 231, 236, 253, 257, 283, 315, 325, 374, 404, 439, 474, 503, 560, 567, 628, 634, 651, 716, 719, 725, 731, 740, 760, 771, 781, 815, 824, 846, 855, 865, 910, 941, 1025, 1044, 1045, 1048, 1067, 1102, 1105, 1130, 1142, 1182, 1185, 1188, 1189, 1199, 1203, 1221, 1239, 1245, 1268, 1284, 1293, 1306, 1348, 1353, 1381, 1416, 1431, 1441, 1450, 1459, 1463, 1467, 1474, 1492, 1499, 1503, 1507, 1512, 1565, 1599, 1805, 3008, 3040, 3045, 3051, 3060, 3073, 3092, 3119, 3122, 3131, 3140, 3147, 3154, 3180, 3452, 3649
Zero-point energy: 749 kJ/mol
Entropy at 298.15 K (vibrations below 60 cm^-1 counted as 60): 646.3 J/(mol K)
Rotational constants (GHz): 0.598, 0.175, 0.168

37
COc1nnn([Si@](C)(CC(=O)O)C[C@H](C)c2nn[nH]n2)n1 C9H16N8O3Si
H 2.852 0.205 -1.885
N -1.920 1.204 -0.710
C 1.479 -1.115 3.284
H 0.268 -1.899 -2.177
H -5.189 4.027 -0.616
N -0.610 1.441 -0.886
C -2.427 2.428 -0.757
H -0.134 0.562 1.541
N 2.081 -1.738 -0.259
N -0.349 2.721 -1.020
C 1.854 -2.101 1.019
C 0.955 -1.270 1.862
H -3.644 4.595 0.074
O -3.729 2.644 -0.634
H -0.004 -1.794 1.895
H 2.327 1.785 -1.267
N -1.496 3.376 -0.946
H -2.277 -0.602 -0.308
H 3.602 -4.345 0.009
N 2.836 -2.655 -0.809
C 1.998 0.863 -1.748
C -0.381 -1.252 -1.594
H 2.440 -0.600 3.283
H 1.600 0.733 1.386
C -1.111 -2.100 -0.587
H 1.610 -2.085 3.761
O -2.174 -1.528 -0.003
O -0.749 -3.202 -0.260
H -1.090 -0.754 -2.255
H 1.602 1.142 -2.725
N 2.469 -3.238 1.312
C 0.757 0.074 1.144
H -3.817 4.435 -1.683
H 0.778 -0.530 3.875
C -4.111 4.020 -0.722
Si 0.659 0.072 -0.744
N 3.042 -3.520 0.152